Geometry, computed (isolated molecules, Å, at the energy minimum)

CC/C=C\C#N, C5H7N

13
CC/C=C\C#N
C -0.76 1.14 1.18
C 1.29 -0.94 -0.84
H -0.84 -0.93 -0.47
H 2.08 -0.25 -1.16
H -0.34 0.07 -1.83
H 1.55 -1.31 0.15
H -0.68 2.04 1.77
C -1.68 0.15 1.66
N -2.42 -0.65 2.06
C -0.07 -0.24 -0.81
H 0.63 1.76 -0.22
C -0.05 0.96 0.06
H 1.28 -1.78 -1.52

Rotational constants (GHz): 7.367, 2.070, 1.754

CC/C=C/C(F)F, C5H8F2

15
CC/C=C/C(F)F
H 0.53 2.13 -0.45
H -1.30 -0.93 0.95
C -0.54 -0.30 0.49
H -1.19 -2.52 -0.73
H 1.79 1.29 0.44
H -1.12 1.53 1.35
F 0.64 -2.81 -1.46
H 0.12 0.69 2.22
C -0.43 -1.98 -1.30
C -0.01 -0.71 -0.66
C -0.20 0.96 1.22
F -0.92 -1.75 -2.55
C 0.85 1.82 0.54
H 1.03 2.72 1.13
H 0.74 -0.14 -1.19

Rotational constants (GHz): 5.786, 1.123, 1.101